**Reaction enthalpies from bond strengths (calculated, gas phase, 298.15 K, bond dissociation enthalpies in kJ/mol, ±2 kJ/mol)**

COC(=O)CCCCON=O + hydrogen ([H][H]) -> CCCC(=O)OC + methyl nitrite (CON=O); broken C-C in COC(=O)CCCCON=O 369, H-H in hydrogen ([H][H]) 435; formed C-H in CCCC(=O)OC 426, C-H in methyl nitrite (CON=O) 407; ΔH 804 - 833 = -29 kJ/mol

COC(=O)CCCCS(C)(=O)=O + water (O) -> CS(=O)(=O)CO + CCCC(=O)OC; broken C-C in COC(=O)CCCCS(C)(=O)=O 392, O-H in water (O) 496; formed C-O in CS(=O)(=O)CO 406, C-H in CCCC(=O)OC 426; ΔH 888 - 832 = 56 kJ/mol

COC(=O)CCCC[N+](=O)[O-] + bromine (BrBr) -> hydrogen bromide (Br) + COC(=O)CC(Br)CC[N+](=O)[O-]; broken H-C in COC(=O)CCCC[N+](=O)[O-] 417, Br-Br in bromine (BrBr) 192; formed H-Br in hydrogen bromide (Br) 365, C-Br in COC(=O)CC(Br)CC[N+](=O)[O-] 291; ΔH 609 - 656 = -47 kJ/mol

COCCCCC(=O)N=[N+]=[N-] + hydrogen ([H][H]) -> CCCCC(=O)N=[N+]=[N-] + methanol (CO); broken C-O in COCCCCC(=O)N=[N+]=[N-] 367, H-H in hydrogen ([H][H]) 435; formed C-H in CCCCC(=O)N=[N+]=[N-] 425, O-H in methanol (CO) 438; ΔH 802 - 863 = -61 kJ/mol

COCCCCCO + hydrogen peroxide (OO) -> OCO + COCCCCO; broken C-C in COCCCCCO 361, O-O in hydrogen peroxide (OO) 210; formed C-O in OCO 413, C-O in COCCCCO 402; ΔH 571 - 815 = -244 kJ/mol

COOCCCCCc1ccccc1 + ammonia (N) -> aminomethylbenzene (NCc1ccccc1) + CCCCOOC; broken C-C in COOCCCCCc1ccccc1 326, N-H in ammonia (N) 449; formed C-N in aminomethylbenzene (NCc1ccccc1) 306, C-H in CCCCOOC 424; ΔH 775 - 730 = 45 kJ/mol

COOCCCCN + bromine (BrBr) -> NCBr + COOCCCBr; broken C-C in COOCCCCN 342, Br-Br in bromine (BrBr) 192; formed C-Br in NCBr 285, C-Br in COOCCCBr 300; ΔH 534 - 585 = -51 kJ/mol

COOCCCCO + chlorine (ClCl) -> COOCCC(Cl)CO + hydrogen chloride (Cl); broken C-H in COOCCCCO 413, Cl-Cl in chlorine (ClCl) 242; formed C-Cl in COOCCC(Cl)CO 355, H-Cl in hydrogen chloride (Cl) 431; ΔH 655 - 786 = -131 kJ/mol